Proton affinities (computed, isolated molecules, 298.15 K, ±0.5 kcal/mol)

**C=C(COC=CC)CC(C)=O**

| ion formed | atom | proton affinity (kcal/mol) |
| --- | --- | --- |
| C=C(COC=CC)CC(C)=[OH+] | O | 214.8 |
| C=C(C[OH+]C=CC)CC(C)=O | O | 214.6 |

**COC(=O)c1ccc(C(C)=O)nc1**

| ion formed | atom | proton affinity (kcal/mol) |
| --- | --- | --- |
| COC(=O)c1ccc(C(C)=O)[nH+]c1 | N | 220.9 |
| COC(=O)c1ccc(C(C)=[OH+])nc1 | O | 207.3 |
| COC(=[OH+])c1ccc(C(C)=O)nc1 | O | 194.3 |
| C[OH+]C(=O)c1ccc(C(C)=O)nc1 | O | 172.4 |

**CC(=O)c1cccc(C(=O)NCS(C)(=O)=O)c1**

| ion formed | atom | proton affinity (kcal/mol) |
| --- | --- | --- |
| CC(=O)c1cccc(C(=[OH+])NCS(C)(=O)=O)c1 | O | 213.6 |
| CC(=[OH+])c1cccc(C(=O)NCS(C)(=O)=O)c1 | O | 204.7 |

**NC1C=CC=C1**

| ion formed | atom | proton affinity (kcal/mol) |
| --- | --- | --- |
| [NH3+]C1C=CC=C1 | N | 217.9 |